Calculated bond strengths (isolated molecules, 298.15 K, ±0.018 eV)

C#CCC=CP

bond: radicals formed, bond dissociation enthalpy (eV)
P-H: C#CCC=C[PH] + [H] (hydrogen atom), 3.287
C-H: C#C[CH]C=CP + [H] (hydrogen atom), 3.369
C-P: [CH]=CCC#C + [PH2], 3.582
C-C: C#C[CH2] + [CH]=CP, 3.814
C-H: C#CCC=[C]P + [H] (hydrogen atom), 4.502
C-H: C#CC[C]=CP + [H] (hydrogen atom), 4.715
C-C: [C]#C + [CH2]C=CP, 4.717
C-H: [C]#CCC=CP + [H] (hydrogen atom), 5.787

C=C(C)C=CP

P-H: C=C(C)C=C[PH] + [H] (hydrogen atom), 3.207
C-P: [CH]=CC(=C)C + [PH2], 3.559
C-C: C=[C]C=CP + [CH3] (methyl radical), 3.933
C-H: [CH2]C(=C)C=CP + [H] (hydrogen atom), 3.942
C-H: C=C(C)[C]=CP + [H] (hydrogen atom), 4.429
C-H: C=C(C)C=[C]P + [H] (hydrogen atom), 4.517
C-C: C=[C]C + [CH]=CP, 4.861
C-H: [CH]=C(C)C=CP + [H] (hydrogen atom), 4.888

CC#CC=CP

P-H: CC#CC=C[PH] + [H] (hydrogen atom), 3.251
C-P: [CH]=CC#CC + [PH2], 3.666
C-H: [CH2]C#CC=CP + [H] (hydrogen atom), 3.782
C-H: CC#C[C]=CP + [H] (hydrogen atom), 4.326
C-H: CC#CC=[C]P + [H] (hydrogen atom), 4.561
C-C: [CH3] (methyl radical) + [C]#CC=CP, 5.303
C-C: [C]#CC + [CH]=CP, 5.937

CC(C)(C)C=CP

C-C: [CH3] (methyl radical) + C[C](C)C=CP, 3.109
P-H: CC(C)(C)C=C[PH] + [H] (hydrogen atom), 3.278
C-P: [CH]=CC(C)(C)C + [PH2], 3.526
C-C: C[C](C)C (tert-butyl radical) + [CH]=CP, 4.178
C-H: [CH2]C(C)(C)C=CP + [H] (hydrogen atom), 4.455
C-H: CC(C)(C)C=[C]P + [H] (hydrogen atom), 4.485
C-H: CC(C)(C)[C]=CP + [H] (hydrogen atom), 4.644

CCC=CP

C-C: [CH3] (methyl radical) + [CH2]C=CP, 3.192
P-H: CCC=C[PH] + [H] (hydrogen atom), 3.277
C-P: [CH]=CCC + [PH2], 3.555
C-H: C[CH]C=CP + [H] (hydrogen atom), 3.620
C-C: [CH2]C (ethyl radical) + [CH]=CP, 4.272
C-H: [CH2]CC=CP + [H] (hydrogen atom), 4.408
C-H: CCC=[C]P + [H] (hydrogen atom), 4.463
C-H: CC[C]=CP + [H] (hydrogen atom), 4.617

COCC=CP

C-O: C[O] (methoxy radical) + [CH2]C=CP, 2.994
P-H: COCC=C[PH] + [H] (hydrogen atom), 3.279
C-H: CO[CH]C=CP + [H] (hydrogen atom), 3.435
C-P: [CH]=CCOC + [PH2], 3.552
C-O: [CH3] (methyl radical) + [O]CC=CP, 3.628
C-C: [CH2]OC + [CH]=CP, 4.139
C-H: [CH2]OCC=CP + [H] (hydrogen atom), 4.182
C-H: COCC=[C]P + [H] (hydrogen atom), 4.470
C-H: COC[C]=CP + [H] (hydrogen atom), 4.672

CP(C)C=CP

C-P: [CH3] (methyl radical) + C[P]C=CP, 3.008
P-H: CP(C)C=C[PH] + [H] (hydrogen atom), 3.265
C-P: [CH]=CP(C)C + [PH2], 3.484
C-P: C[P]C + [CH]=CP, 3.593
C-H: [CH2]P(C)C=CP + [H] (hydrogen atom), 4.240
C-H: CP(C)[C]=CP + [H] (hydrogen atom), 4.348
C-H: CP(C)C=[C]P + [H] (hydrogen atom), 4.404

CS(=O)C=CP

C-S: [CH3] (methyl radical) + O=[S]C=CP, 2.203
C-S: C[S]=O + [CH]=CP, 2.744
P-H: CS(=O)C=C[PH] + [H] (hydrogen atom), 3.314
C-P: [CH]=CS(C)=O + [PH2], 3.542
C-H: [CH2]S(=O)C=CP + [H] (hydrogen atom), 4.432
C-H: CS(=O)C=[C]P + [H] (hydrogen atom), 4.450
C-H: CS(=O)[C]=CP + [H] (hydrogen atom), 4.662